## Conformers, computed (isolated molecules, atoms numbered as in the SMILES, hydrogens last, machine-learned potential, ±0.004 eV)

### NC(=O)C/C=C\Cc1ccccc1

{"conformer": "1", "shape": "H14-N1-C2-O3 -9°; N1-C2-C4-C5 -99°; C2-C4-C5-C6 118°; C5-C6-C7-C8 -70°; C6-C7-C8-C9 131°", "relative_energy_ev": 0.000}
{"conformer": "2", "shape": "H14-N1-C2-O3 4°; N1-C2-C4-C5 -56°; C2-C4-C5-C6 116°; C5-C6-C7-C8 -74°; C6-C7-C8-C9 128°", "relative_energy_ev": 0.016}
{"conformer": "3", "shape": "H14-N1-C2-O3 1°; N1-C2-C4-C5 30°; C2-C4-C5-C6 -104°; C5-C6-C7-C8 113°; C6-C7-C8-C9 79°", "relative_energy_ev": 0.020}

### O=C[C@@H]1NCCCC[C@@H]1OC(=O)c1ncon1

{"conformer": "1", "shape": "O1-C2-C3-N4 13°; C8-C9-O10-C11 81°; C9-O10-C11-O12 0°; O10-C11-C13-N14 180°; hydrogen bond N4-H···O1 2.14 Å", "relative_energy_ev": 0.000}
{"conformer": "2", "shape": "O1-C2-C3-N4 -16°; C8-C9-O10-C11 81°; C9-O10-C11-O12 2°; O10-C11-C13-N14 -177°", "relative_energy_ev": 0.011}
{"conformer": "3", "shape": "O1-C2-C3-N4 14°; C8-C9-O10-C11 81°; C9-O10-C11-O12 0°; O10-C11-C13-N14 -1°; hydrogen bond N4-H···O1 2.14 Å", "relative_energy_ev": 0.014}
{"conformer": "4", "shape": "O1-C2-C3-N4 154°; C8-C9-O10-C11 75°; C9-O10-C11-O12 0°; O10-C11-C13-N14 -172°", "relative_energy_ev": 0.027}

### CC(C)(C)/C(=C/F)C1CC1

{"conformer": "1", "shape": "C1-C2-C5-C6 -120°; C2-C5-C8-C9 78°", "relative_energy_ev": 0.000}
{"conformer": "2", "shape": "C1-C2-C5-C6 -121°; C2-C5-C8-C9 -2°", "relative_energy_ev": 0.088}